**Computed enthalpies of isomers (gas phase, 298.15 K, ±0.018 eV)**

**C8H8N2**

isomer                 relative enthalpy (eV)
NCC#Cc1ccncc1          2.131
CNc1ccc(C#N)cc1        0.483
CNc1cccc(C#N)c1        0.529
NC=C=Cc1ccncc1         1.965
C#Cc1cnc(CC)cn1        2.199
[C-]#[N+]Cc1ccc(N)cc1  1.304
Nc1cccc2cc[nH]c12      0.000
C=Cc1cnc(C=C)cn1       1.511

**C16H21NO3S2**

isomer                                                relative enthalpy (eV)
NS(=O)(=O)c1ccccc1/C=C\[C@@H]1CCO[C@@H]2CCCS[C@H]12   0.267
NS(=O)(=O)c1ccccc1/C=C\[C@@H]1CCO[C@@H]2CCCS[C@@H]12  0.051
NS(=O)(=O)c1ccccc1/C=C/[C@@H]1CCO[C@H]2CCCS[C@@H]12   0.000
NS(=O)(=O)c1ccccc1/C=C/[C@@H]1CCO[C@H]2CCCS[C@H]12    0.059

**C5H7ClO2S**

isomer                   relative enthalpy (eV)
CS[C@@H](O)/C=C/C(=O)Cl  0.287
O=S1(=O)CCC=C1CCl        0.586
C=C[C@@H](Cl)OC(=O)CS    0.294
CS/C=C/C(=O)OCCl         0.173
O=C(/C=C\S)OCCCl         0.000